# Conformers, computed (gas phase, atoms numbered as in the SMILES, hydrogens last, ±0.1 kcal/mol)

## N#CC[C@@H](Cl)N=O

conformer	shape	energy above the lowest (kcal/mol)
1	C2-C3-C4-Cl5 -61°; C3-C4-N6-O7 -128°	0.00
2	C2-C3-C4-Cl5 178°; C3-C4-N6-O7 126°	0.40
3	C2-C3-C4-Cl5 67°; C3-C4-N6-O7 0°	0.63
4	C2-C3-C4-Cl5 -58°; C3-C4-N6-O7 117°	1.77

## CC[C@@H](CC#N)N=O

conformer	shape	energy above the lowest (kcal/mol)
1	C1-C2-C3-C4 -56°; C2-C3-C4-C5 -58°; C2-C3-N7-O8 -124°	0.00
2	C1-C2-C3-C4 175°; C2-C3-C4-C5 -63°; C2-C3-N7-O8 109°	0.41

## c1[nH]nc2c1OCO[C@@H]2CCC[C@@H]1CS[C@H]2CC[C@@H]12

conformer	shape	energy above the lowest (kcal/mol)
1	O8-C9-C10-C11 -59°; C9-C10-C11-C12 -176°; C10-C11-C12-C13 56°; C11-C12-C13-C14 171°	0.00
2	O8-C9-C10-C11 166°; C9-C10-C11-C12 174°; C10-C11-C12-C13 -58°; C11-C12-C13-C14 -52°	0.11
3	O8-C9-C10-C11 63°; C9-C10-C11-C12 -179°; C10-C11-C12-C13 179°; C11-C12-C13-C14 -169°	0.45
4	O8-C9-C10-C11 -60°; C9-C10-C11-C12 -173°; C10-C11-C12-C13 -55°; C11-C12-C13-C14 -58°	0.48
5	O8-C9-C10-C11 58°; C9-C10-C11-C12 61°; C10-C11-C12-C13 174°; C11-C12-C13-C14 -171°	0.51

## c1[nH]nc2c1OCO[C@@H]2CCC[C@@H]1CS[C@H]2CC[C@H]12

conformer	shape	energy above the lowest (kcal/mol)
1	O8-C9-C10-C11 -76°; C9-C10-C11-C12 62°; C10-C11-C12-C13 -179°; C11-C12-C13-C14 -171°	0.00
2	O8-C9-C10-C11 -60°; C9-C10-C11-C12 -180°; C10-C11-C12-C13 -177°; C11-C12-C13-C14 -171°	1.02
3	O8-C9-C10-C11 168°; C9-C10-C11-C12 175°; C10-C11-C12-C13 -176°; C11-C12-C13-C14 -171°	1.11
4	O8-C9-C10-C11 65°; C9-C10-C11-C12 180°; C10-C11-C12-C13 -180°; C11-C12-C13-C14 -75°	1.28

## COC(=O)[C@@H]1C[C@@H](OC)CO1

conformer	shape	energy above the lowest (kcal/mol)
1	C1-O2-C3-O4 -1°; O2-C3-C5-C6 -100°; C6-C7-O8-C9 -174°	0.00
2	C1-O2-C3-O4 1°; O2-C3-C5-C6 -136°; C6-C7-O8-C9 -174°	0.10
3	C1-O2-C3-O4 -2°; O2-C3-C5-C6 -93°; C6-C7-O8-C9 -171°	0.15
4	C1-O2-C3-O4 -1°; O2-C3-C5-C6 -101°; C6-C7-O8-C9 -79°	0.42
5	C1-O2-C3-O4 -1°; O2-C3-C5-C6 96°; C6-C7-O8-C9 -71°	0.65

## C#CCOC(=O)NCN

conformer	shape	energy above the lowest (kcal/mol)
1	C2-C3-O4-C5 -84°; C3-O4-C5-O6 -6°; O4-C5-N7-C8 174°; C5-N7-C8-N9 -67°; N7-C8-N9-H16 -57°	0.00
2	C2-C3-O4-C5 -179°; C3-O4-C5-O6 0°; O4-C5-N7-C8 168°; C5-N7-C8-N9 -74°; N7-C8-N9-H16 -167°	1.14
3	C2-C3-O4-C5 -84°; C3-O4-C5-O6 -5°; O4-C5-N7-C8 167°; C5-N7-C8-N9 -73°; N7-C8-N9-H16 -166°	1.22
4	C2-C3-O4-C5 -177°; C3-O4-C5-O6 2°; O4-C5-N7-C8 -6°; C5-N7-C8-N9 -69°; N7-C8-N9-H16 64°	1.22
5	C2-C3-O4-C5 177°; C3-O4-C5-O6 0°; O4-C5-N7-C8 -180°; C5-N7-C8-N9 180°; N7-C8-N9-H16 61°	2.87